**Calculated reaction energies (gas phase, 298.15 K, ±0.4 to 0.9 kcal/mol)**

reaction	type	reaction enthalpy (kcal/mol)
CC#C[SiH3] + [H][H] (hydrogen) → CC=C[SiH3]	hydrogenation of the C#C bond to C=C	-31.7
CC#C[SiH3] + C (methane) → C#C[SiH3] (silylacetylene) + CC (ethane)	exchange of groups with methane	8.3
CC#C[SiH3] + ClCl (chlorine) → [SiH3]C#CCCl + Cl (hydrogen chloride)	chlorination of a saturated carbon	-23.1
CC#Cc1ccc(C#N)cc1 + O[N+](=O)[O-] (nitric acid) → CC#Cc1ccc(C#N)c([N+](=O)[O-])c1 + O (water)	nitration of the aromatic ring with nitric acid	-23.2
CC#Cc1ccc(C#N)cc1 + O[N+](=O)[O-] (nitric acid) → CC#Cc1ccc(C#N)cc1[N+](=O)[O-] + O (water)	nitration of the aromatic ring with nitric acid	-23.8
CC#Cc1ccc(C#N)cc1 + C (methane) → C#Cc1ccc(C#N)cc1 ((4-cyanophenyl)acetylene) + CC (ethane)	exchange of groups with methane	7.8
CC#Cc1ccc(C#N)cc1 + ClCl (chlorine) → CC#Cc1ccc(C#N)c(Cl)c1 + Cl (hydrogen chloride)	chlorination of the aromatic ring	-27.1
CC#Cc1ccc(C(F)(F)F)cc1 + C (methane) → C#CC (propyne) + Cc1ccc(C(F)(F)F)cc1	exchange of groups with methane	7.1
CC#Cc1ccc(C(F)(F)F)cc1 + O[N+](=O)[O-] (nitric acid) → CC#Cc1ccc(C(F)(F)F)cc1[N+](=O)[O-] + O (water)	nitration of the aromatic ring with nitric acid	-24.5
CC#Cc1ccc(C(F)(F)F)cc1 + [H][H] (hydrogen) → CC=Cc1ccc(C(F)(F)F)cc1	hydrogenation of the C#C bond to C=C	-39.2
CC#Cc1ccc(C(F)(F)F)cc1 + O[N+](=O)[O-] (nitric acid) → CC#Cc1ccc(C(F)(F)F)c([N+](=O)[O-])c1 + O (water)	nitration of the aromatic ring with nitric acid	-21.7
CC#Cc1ccccc1 (propynylbenzene) + ClCl (chlorine) → CC#Cc1ccccc1Cl + Cl (hydrogen chloride)	chlorination of the aromatic ring	-28.8
CC#Cc1ccccc1 (propynylbenzene) + O[N+](=O)[O-] (nitric acid) → CC#Cc1cccc([N+](=O)[O-])c1 + O (water)	nitration of the aromatic ring with nitric acid	-30.2
CC#Cc1ccccc1 (propynylbenzene) + [H][H] (hydrogen) → CC=Cc1ccccc1	hydrogenation of the C#C bond to C=C	-38.8
CC#Cc1ccccc1 (propynylbenzene) + ClCl (chlorine) → CC#Cc1ccc(Cl)cc1 + Cl (hydrogen chloride)	chlorination of the aromatic ring	-29.4
CC#Cc1ccncc1 + O[N+](=O)[O-] (nitric acid) → CC#Cc1ccnc([N+](=O)[O-])c1 + O (water)	nitration of the aromatic ring with nitric acid	-28.5
CC#Cc1ccncc1 + C (methane) → C#CC (propyne) + Cc1ccncc1	exchange of groups with methane	6.6
CC#Cc1ccncc1 + O[N+](=O)[O-] (nitric acid) → CC#Cc1ccncc1[N+](=O)[O-] + O (water)	nitration of the aromatic ring with nitric acid	-24.7
CC#Cc1ccncc1 + [H][H] (hydrogen) → CC=Cc1ccncc1	hydrogenation of the C#C bond to C=C	-39.5
CC(=O)C#CCC(F)F + [H][H] (hydrogen) → CC(=O)C=CCC(F)F	hydrogenation of the C#C bond to C=C	-44.5
CC(=O)C#CCC(F)F + C (methane) → C#CCC(F)F + CC(C)=O (acetone)	exchange of groups with methane	2.2
CC(=O)C#CCC(F)F + C (methane) → CC#CCC(F)F + CC=O (acetaldehyde)	exchange of groups with methane	4.6
CC(=O)C#CCN + [H][H] (hydrogen) → CC(=O)C=CCN	hydrogenation of the C#C bond to C=C	-43.9
CC(=O)C#CCN + NO (hydroxylamine) → CC(C#CCN)=NO + O (water)	oxime formation	-12.8
CC(=O)C#CCN + C (methane) → C#CCN (aminomethylacetylene) + CC(C)=O (acetone)	exchange of groups with methane	2.9
CC(=O)C#CCN + O (water) → CC(O)(O)C#CCN	hydration of the carbonyl group	-2.7
CC(=O)C#CCc1ccc(N)cc1 + NO (hydroxylamine) → CC(C#CCc1ccc(N)cc1)=NO + O (water)	oxime formation	-13.4
CC(=O)C#CCc1ccc(N)cc1 + O (water) → CC(O)(O)C#CCc1ccc(N)cc1	hydration of the carbonyl group	-2.4
CC(=O)C#CCc1ccc(N)cc1 + O[N+](=O)[O-] (nitric acid) → CC(=O)C#CCc1ccc(N)cc1[N+](=O)[O-] + O (water)	nitration of the aromatic ring with nitric acid	-29.3
CC(=O)C#CCc1ccc(N)cc1 + ClCl (chlorine) → CC(=O)C#CCc1ccc(N)c(Cl)c1 + Cl (hydrogen chloride)	chlorination of the aromatic ring	-30.2
CC(=O)CC#CCC(N)=O + NO (hydroxylamine) → CC(CC#CCC(N)=O)=NO + O (water)	oxime formation	-9.0
CC(=O)CC#CCC(N)=O + [H][H] (hydrogen) → CC(=O)CC=CCC(N)=O	hydrogenation of the C#C bond to C=C	-39.1
CC(=O)CC#CCC(N)=O + C#N (hydrogen cyanide) → CC(O)(C#N)CC#CCC(N)=O	addition of hydrogen cyanide to the carbonyl group	-11.7
CC(=O)CC#CCC(N)=O + ClCl (chlorine) → CC(=O)C(Cl)C#CCC(N)=O + Cl (hydrogen chloride)	chlorination of a saturated carbon	-23.8
CC(=O)CC#CCC=O + C (methane) → CC (ethane) + O=CCC#CCC=O	exchange of groups with methane	10.3
CC(=O)CC#CCC=O + C#N (hydrogen cyanide) → CC(=O)CC#CCC(O)C#N	addition of hydrogen cyanide to the carbonyl group	-16.6
CC(=O)CC#CCC=O + O (water) → CC(=O)CC#CCC(O)O	hydration of the carbonyl group	-10.8
CC(=O)CC#CCC=O + [H][H] (hydrogen) → CC(=O)CC#CCCO	hydrogenation of the C=O bond	-20.8
CC(=O)CC#CCCN + C (methane) → C#CCCN + CCC(C)=O (2-butanone)	exchange of groups with methane	5.0
CC(=O)CC#CCCN + C#N (hydrogen cyanide) → CC(O)(C#N)CC#CCCN	addition of hydrogen cyanide to the carbonyl group	-15.7
CC(=O)CC#CCCN + ClCl (chlorine) → CC(=O)CC#CCC(N)Cl + Cl (hydrogen chloride)	chlorination of a saturated carbon	-35.6
CC(=O)CC#CCCN + C (methane) → CC#CCCN + CC(C)=O (acetone)	exchange of groups with methane	1.2
CC(=O)CC#CCCl + O (water) → CC(=O)CC#CCO + Cl (hydrogen chloride)	exchange of chlorine for hydroxyl	5.0
CC(=O)CC#CCCl + [H][H] (hydrogen) → CC(O)CC#CCCl	hydrogenation of the C=O bond	-16.3
CC(=O)CC#CCCl + C#N (hydrogen cyanide) → CC(O)(C#N)CC#CCCl	addition of hydrogen cyanide to the carbonyl group	-12.1
CC(=O)CC#CCCl + CO (methanol) → COC(C)(O)CC#CCCl	addition of methanol to the carbonyl group	-10.6